Calculated geometry and vibrations (gas phase, Å, at the energy minimum):

**CS[C@@H]1CCC(=O)[C@@H](c2ccccc2)C1, C13H16OS**

31
CS[C@@H]1CCC(=O)[C@@H](c2ccccc2)C1 C13H16OS
C -2.89 -1.22 -2.16
H 1.67 0.51 2.85
H -0.02 1.60 -0.32
C -2.36 -0.71 0.52
H 3.30 0.48 2.18
O -0.08 -2.26 1.70
S 2.93 1.12 -0.56
H -2.17 -0.53 1.57
H 2.32 3.40 -1.01
C 2.25 0.30 1.95
C 1.78 1.25 0.85
H -3.09 -1.43 -3.20
H -4.96 -1.31 -1.58
H -0.77 -1.09 -2.44
H 3.02 2.57 -2.41
C 0.33 0.95 0.47
H 2.69 -1.42 0.72
H 1.85 2.27 1.21
C 0.11 -0.52 0.04
C 0.61 -1.43 1.16
C 2.33 2.47 -1.58
H 0.78 -0.69 -0.81
H 2.29 -1.84 2.39
C 2.04 -1.17 1.56
C -3.94 -1.16 -1.25
C -1.59 -1.03 -1.73
C -1.31 -0.77 -0.39
H -0.30 1.16 1.34
C -3.67 -0.90 0.09
H -4.48 -0.86 0.81
H 1.34 2.27 -1.98

Frequencies (harmonic, cm-1): 31, 42, 50, 82, 91, 151, 165, 180, 233, 255, 270, 345, 356, 374, 410, 449, 507, 538, 578, 627, 650, 656, 709, 743, 750, 762, 778, 834, 855, 882, 915, 924, 957, 971, 978, 984, 995, 1004, 1020, 1050, 1053, 1078, 1096, 1105, 1139, 1157, 1173, 1201, 1203, 1228, 1248, 1284, 1293, 1326, 1333, 1350, 1354, 1358, 1365, 1378, 1406, 1474, 1477, 1488, 1490, 1493, 1504, 1535, 1633, 1655, 1775, 3022, 3031, 3033, 3042, 3044, 3050, 3088, 3093, 3124, 3130, 3144, 3167, 3180, 3189, 3198, 3208
Zero-point energy: 163.8 kcal/mol
Entropy at 298.15 K (vibrations below 60 cm^-1 counted as 60): 501.0 J/(mol K)
Rotational constants (GHz): 0.926, 0.345, 0.282

**CS[C@@H]1CCC(=O)[C@H](c2ccccc2)C1, C13H16OS**

31
CS[C@@H]1CCC(=O)[C@H](c2ccccc2)C1 C13H16OS
H 0.17 -4.24 0.38
H 1.18 -0.25 2.95
H -1.31 2.14 0.63
O 1.39 2.41 0.71
C 0.57 0.38 -0.31
C -2.31 2.71 -1.17
C -0.10 -0.71 0.55
H -3.11 3.12 -3.12
H 3.18 -0.06 0.64
H -0.73 -1.32 -0.10
H 2.55 -1.32 2.68
C -2.37 2.58 -2.55
H -1.00 -4.75 1.61
C -1.46 1.75 -3.21
H 0.20 0.42 -2.98
C 2.49 0.40 1.36
C 1.48 1.21 0.59
H 3.06 1.07 2.00
H -3.01 3.36 -0.66
H 1.23 -0.13 -1.01
C 1.80 -0.70 2.18
C -0.50 1.06 -2.47
C -0.44 1.18 -1.09
C 0.92 -1.57 1.29
C -0.59 -3.89 1.08
H -1.50 1.65 -4.28
H -0.76 -0.24 1.29
H 1.55 -2.09 0.55
H -1.39 -3.39 0.55
S 0.15 -2.83 2.33
C -1.35 2.02 -0.44

Frequencies (harmonic, cm-1): 35, 47, 60, 75, 96, 141, 166, 192, 208, 257, 270, 302, 318, 402, 410, 434, 452, 515, 553, 627, 643, 690, 709, 742, 755, 776, 798, 837, 855, 894, 908, 927, 962, 975, 984, 991, 1001, 1004, 1020, 1050, 1055, 1086, 1088, 1111, 1135, 1164, 1174, 1203, 1206, 1228, 1260, 1279, 1292, 1314, 1329, 1346, 1357, 1360, 1367, 1383, 1399, 1477, 1478, 1488, 1490, 1494, 1506, 1535, 1633, 1655, 1777, 3009, 3011, 3031, 3038, 3042, 3045, 3096, 3098, 3122, 3132, 3146, 3164, 3181, 3190, 3198, 3208
Zero-point energy: 163.6 kcal/mol
Entropy at 298.15 K (vibrations below 60 cm^-1 counted as 60): 505.3 J/(mol K)
Rotational constants (GHz): 0.891, 0.312, 0.259

**OB(O)[C@@H]1CCCCNCC1, C7H16BNO2**

27
OB(O)[C@@H]1CCCCNCC1 C7H16BNO2
C 0.07 -1.93 1.13
H -1.81 2.92 -0.46
N 1.31 -1.82 0.36
H -1.16 -0.23 -0.62
H 0.92 0.28 -2.30
C 0.43 0.55 1.77
C 0.87 0.11 -1.22
H 1.46 0.45 1.43
C -0.48 0.63 -0.69
H 0.06 -2.89 1.64
H 1.78 -2.71 0.35
C -0.39 1.28 0.70
O -1.19 1.23 -3.05
H 2.05 -1.64 -1.56
H -1.40 1.43 1.09
H 0.06 2.27 0.59
H 0.51 -1.13 3.06
H -1.11 -0.77 2.51
H 1.69 0.68 -0.78
H -0.79 -1.92 0.46
H 0.32 -1.93 -1.52
O -1.86 2.72 -1.39
B -1.19 1.58 -1.73
C -0.07 -0.82 2.19
C 1.14 -1.39 -1.03
H 0.46 1.19 2.65
H -1.68 1.86 -3.58

Frequencies (harmonic, cm-1): 31, 82, 122, 171, 231, 238, 247, 292, 337, 385, 401, 431, 474, 500, 536, 540, 580, 642, 714, 749, 799, 832, 845, 864, 920, 928, 1005, 1019, 1022, 1034, 1039, 1059, 1123, 1131, 1152, 1185, 1194, 1216, 1239, 1272, 1300, 1313, 1329, 1346, 1374, 1380, 1381, 1395, 1400, 1409, 1421, 1430, 1482, 1485, 1488, 1496, 1500, 1503, 1516, 2935, 2981, 2995, 3011, 3019, 3024, 3036, 3041, 3056, 3070, 3074, 3084, 3094, 3571, 3858, 3881
Zero-point energy: 151.9 kcal/mol
Entropy at 298.15 K (vibrations below 60 cm^-1 counted as 60): 428.6 J/(mol K)
Rotational constants (GHz): 1.750, 0.721, 0.569

**CC(C)[C@@H](C=O)/C=C/c1ccc(Cl)cc1, C13H15ClO**

30
CC(C)[C@@H](C=O)/C=C/c1ccc(Cl)cc1 C13H15ClO
C -1.36 -0.40 4.61
C 0.11 -0.79 0.63
H 0.56 1.22 0.14
C -0.96 -1.71 2.65
H -1.03 -2.66 2.13
C 0.53 0.18 -0.19
Cl -1.97 -0.25 6.22
C -0.37 -0.62 2.00
H -1.91 -2.46 4.43
H 0.57 -0.56 -4.27
H 3.09 -0.64 -1.02
H 0.87 -1.11 -1.83
C 1.03 -0.06 -1.59
O 3.10 1.15 -1.92
H 0.18 1.45 2.24
H -1.47 -0.34 -2.71
C 0.34 0.83 -2.63
C 0.82 0.48 -4.04
H 0.34 1.12 -4.78
H -0.70 1.64 4.53
C -1.45 -1.61 3.94
H 1.90 0.60 -4.14
C 2.53 0.16 -1.52
H -1.55 0.99 -1.57
C -0.77 0.71 3.99
C -1.17 0.69 -2.54
H -1.66 1.31 -3.30
C -0.28 0.59 2.70
H 0.08 -1.80 0.25
H 0.62 1.87 -2.42

Frequencies (harmonic, cm-1): 15, 34, 52, 67, 80, 107, 159, 172, 216, 233, 244, 254, 296, 317, 352, 382, 401, 414, 426, 439, 517, 546, 642, 685, 695, 721, 820, 825, 836, 871, 878, 908, 935, 960, 963, 975, 981, 995, 1030, 1033, 1113, 1122, 1125, 1161, 1168, 1199, 1202, 1232, 1242, 1292, 1303, 1325, 1332, 1352, 1362, 1389, 1406, 1416, 1425, 1437, 1494, 1499, 1511, 1520, 1531, 1614, 1644, 1695, 1776, 2924, 3016, 3027, 3030, 3049, 3099, 3105, 3120, 3132, 3139, 3147, 3179, 3193, 3213, 3214
Zero-point energy: 154.3 kcal/mol
Entropy at 298.15 K (vibrations below 60 cm^-1 counted as 60): 527.4 J/(mol K)
Rotational constants (GHz): 1.510, 0.172, 0.166

**CC(C)[C@@H](C=O)/C=C\c1ccc(Cl)cc1, C13H15ClO**

30
CC(C)[C@@H](C=O)/C=C\c1ccc(Cl)cc1 C13H15ClO
H -1.53 0.66 2.92
C 0.28 0.30 -1.84
C -1.72 1.61 0.98
O -2.43 -1.75 0.25
C -1.28 0.37 0.17
C 3.56 -1.45 -1.30
C 1.25 -0.71 -1.38
H -0.16 -2.04 -0.42
C -0.80 0.76 -1.20
C -0.55 2.57 1.17
C -2.28 1.19 2.34
C -2.45 -0.57 -0.00
H 0.25 2.08 1.73
C 2.60 -0.54 -1.71
H -0.50 -0.16 0.72
Cl 4.36 -3.70 -0.04
H -1.39 1.52 -1.70
H 1.55 -3.65 0.32
H -2.60 2.06 2.91
H -0.14 2.90 0.21
H -3.15 0.53 2.24
H 2.89 0.32 -2.29
C 1.83 -2.77 -0.24
H -0.87 3.45 1.73
H 4.60 -1.31 -1.55
H -3.37 -0.10 -0.41
H -2.51 2.11 0.41
C 3.17 -2.56 -0.56
H 0.51 0.74 -2.80
C 0.88 -1.85 -0.65

Frequencies (harmonic, cm-1): 28, 52, 63, 71, 93, 113, 152, 202, 219, 227, 263, 274, 306, 326, 361, 382, 404, 419, 460, 473, 521, 558, 598, 641, 695, 730, 766, 815, 846, 864, 870, 934, 957, 968, 972, 978, 999, 1002, 1033, 1060, 1093, 1120, 1128, 1155, 1175, 1201, 1206, 1214, 1252, 1271, 1289, 1316, 1340, 1358, 1381, 1410, 1415, 1426, 1428, 1445, 1492, 1498, 1513, 1515, 1532, 1610, 1643, 1687, 1772, 2904, 3006, 3031, 3034, 3076, 3104, 3108, 3115, 3121, 3133, 3156, 3179, 3199, 3212, 3214
Zero-point energy: 154.6 kcal/mol
Entropy at 298.15 K (vibrations below 60 cm^-1 counted as 60): 521.0 J/(mol K)
Rotational constants (GHz): 0.973, 0.239, 0.227

**CN(CS)C(=O)CC=O, C5H9NO2S**

18
CN(CS)C(=O)CC=O C5H9NO2S
H -0.56 -2.37 1.30
C -1.33 -1.91 -0.62
C 1.09 0.26 -1.17
H 0.68 -2.19 0.03
C -0.25 -1.80 0.43
N 0.63 0.49 0.19
H 0.52 0.88 -1.86
H -1.63 2.21 0.95
H 1.53 2.36 0.21
H 2.15 0.52 -1.25
C 0.66 1.86 0.64
H 0.96 -0.78 -1.46
O -0.76 0.01 1.89
O -1.13 -2.29 -1.75
C -0.15 -0.36 0.90
H -2.34 -1.61 -0.29
H 0.72 1.88 1.72
S -0.79 2.84 0.12

Frequencies (harmonic, cm-1): 52, 66, 84, 99, 125, 178, 239, 299, 337, 369, 407, 470, 506, 610, 695, 712, 751, 797, 885, 966, 1022, 1054, 1074, 1138, 1157, 1197, 1244, 1278, 1322, 1337, 1414, 1447, 1458, 1476, 1496, 1504, 1540, 1709, 1778, 2703, 2963, 3037, 3083, 3095, 3102, 3153, 3172, 3185
Zero-point energy: 88.3 kcal/mol
Entropy at 298.15 K (vibrations below 60 cm^-1 counted as 60): 428.0 J/(mol K)
Rotational constants (GHz): 2.174, 0.828, 0.773